Computed bond lengths and angles (isolated molecules, atoms numbered as in the SMILES, hydrogens last)

C#C[C@@]1(S(N)(=O)=O)CNc2nsc(S[P@@](C)COC(F)(F)F)c21:

bond	length (Å)
C1#C2	1.204
C2-C3	1.456
C3-S4	1.835
S4-N5	1.625
S4=O6	1.428
S4=O7	1.427
C3-C8	1.565
C8-N9	1.467
N9-C10	1.377
C10:N11	1.309
N11:S12	1.662
S12:C13	1.724
C13-S14	1.753
S14-P15	2.126
P15-C16	1.833
P15-C17	1.857
C17-O18	1.443
O18-C19	1.341
C19-F20	1.321
C19-F21	1.334
C19-F22	1.338
C13:C23	1.364
C23-C3	1.500
C23:C10	1.419

angle	value (degrees)
C1-C2-C3	178.6
C2-C3-S4	106.6
C2-C3-C8	112.0
C2-C3-C23	115.7
S4-C3-C8	111.0
S4-C3-C23	110.1
C8-C3-C23	101.6
C3-S4-N5	102.7
C3-S4-O6	105.9
C3-S4-O7	108.0
N5-S4-O6	109.1
N5-S4-O7	107.9
O6-S4-O7	121.7
C3-C8-N9	105.3

C#C[C@@]1(S(N)(=O)=O)CNc2nsc(S[P@](C)COC(F)(F)F)c21:

bond	length (Å)
C1#C2	1.204
C2-C3	1.453
C3-S4	1.840
S4-N5	1.629
S4=O6	1.424
S4=O7	1.424
C3-C8	1.560
C8-N9	1.474
N9-C10	1.389
C10:N11	1.304
N11:S12	1.670
S12:C13	1.738
C13-S14	1.743
S14-P15	2.113
P15-C16	1.829
P15-C17	1.842
C17-O18	1.435
O18-C19	1.341
C19-F20	1.336
C19-F21	1.338
C19-F22	1.319
C13:C23	1.366
C23-C3	1.496
C23:C10	1.416

angle	value (degrees)
C1-C2-C3	179.8
C2-C3-S4	107.2
C2-C3-C8	112.9
C2-C3-C23	116.2
S4-C3-C8	110.3
S4-C3-C23	109.2
C8-C3-C23	101.0
C3-S4-N5	105.9
C3-S4-O6	106.5
C3-S4-O7	106.8
N5-S4-O6	106.5
N5-S4-O7	107.3
O6-S4-O7	122.7
C3-C8-N9	104.7

CS(=O)(=O)c1c(/C=N/O)c(C(F)F)cc2ccccc12:

bond	length (Å)
C1-S2	1.764
S2=O3	1.432
S2=O4	1.432
S2-C5	1.789
C5:C6	1.383
C6-C7	1.490
C7=N8	1.273
N8-O9	1.400
C6:C10	1.421
C10-C11	1.504
C11-F12	1.362
C11-F13	1.355
C10:C14	1.365
C14:C15	1.412
C15:C16	1.416
C16:C17	1.368
C17:C18	1.409
C18:C19	1.373
C19:C20	1.421
C20:C5	1.436
C20:C15	1.422

angle	value (degrees)
C1-S2-O3	108.2
C1-S2-O4	108.5
C1-S2-C5	102.2
O3-S2-O4	118.6
O3-S2-C5	108.0
O4-S2-C5	110.0
S2-C5-C6	116.9
S2-C5-C20	121.7
C6-C5-C20	121.4
C5-C6-C7	123.4
C5-C6-C10	119.5
C7-C6-C10	117.1
C6-C7-N8	116.5
C7-N8-O9	110.4

CS(=O)(=O)c1c(/C=N\O)c(C(F)F)cc2ccccc12:

bond	length (Å)
C1-S2	1.765
S2=O3	1.432
S2=O4	1.432
S2-C5	1.786
C5:C6	1.381
C6-C7	1.492
C7=N8	1.275
N8-O9	1.413
C6:C10	1.423
C10-C11	1.504
C11-F12	1.355
C11-F13	1.363
C10:C14	1.364
C14:C15	1.413
C15:C16	1.415
C16:C17	1.369
C17:C18	1.408
C18:C19	1.373
C19:C20	1.421
C20:C5	1.436
C20:C15	1.421

angle	value (degrees)
C1-S2-O3	108.6
C1-S2-O4	108.1
C1-S2-C5	102.1
O3-S2-O4	118.8
O3-S2-C5	109.6
O4-S2-C5	108.3
S2-C5-C6	117.9
S2-C5-C20	120.6
C6-C5-C20	121.4
C5-C6-C7	124.4
C5-C6-C10	119.3
C7-C6-C10	116.3
C6-C7-N8	124.1
C7-N8-O9	111.1

C=CCN(C(=O)O)[S@@](C)=O:

bond	length (Å)
C1=C2	1.331
C2-C3	1.497
C3-N4	1.469
N4-C5	1.371
C5=O6	1.207
C5-O7	1.347
N4-S8	1.712
S8-C9	1.793
S8=O10	1.468

angle	value (degrees)
C1-C2-C3	123.3
C2-C3-N4	112.4
C3-N4-C5	117.4
C3-N4-S8	119.0
C5-N4-S8	121.7
N4-C5-O6	123.8
N4-C5-O7	112.6
O6-C5-O7	123.5
N4-S8-C9	96.7
N4-S8-O10	107.2
C9-S8-O10	104.9